Deprotonation enthalpies (calculated, gas phase, 298.15 K, machine-learned potential, ±0.5 kcal/mol)

COCC(CCF)=NO:

| ion formed | atom | deprotonation enthalpy (kcal/mol) |
| --- | --- | --- |
| COCC(CCF)=N[O-] | O | 352.4 |

COCCC(=NO)OC(C)=O:

| ion formed | atom | deprotonation enthalpy (kcal/mol) |
| --- | --- | --- |
| COCCC(=N[O-])OC(C)=O | O | 354.8 |
| [CH2-]C(=O)OC(CCOC)=NO | C | 360.4 |

COCCC(=NO)SC:

| ion formed | atom | deprotonation enthalpy (kcal/mol) |
| --- | --- | --- |
| COCCC(=N[O-])SC | O | 356.2 |